Geometry and vibrations (computed, gas phase, Å, at the energy minimum)

CS(=O)(=O)[C@@H]1OCC[C@H](CN)[C@@H]1B(O)O, C7H16BNO5S:

31
C7H16BNO5S
C -0.900 1.976 -0.614
H 2.967 2.723 0.998
C 2.470 2.351 1.889
H -0.707 -3.492 -2.582
H -1.734 -1.470 -2.784
C -1.252 -1.677 -1.826
H -0.078 -3.182 -1.121
H 0.143 -0.109 -2.161
B -0.594 -1.259 1.076
H 3.159 2.341 2.731
H 1.579 2.924 2.122
H -1.629 2.723 -0.310
O -0.122 1.696 0.557
O -1.436 -0.562 1.883
C 0.881 0.750 0.244
N -0.297 -2.763 -2.016
C -0.552 -0.404 -1.366
S 2.015 0.666 1.635
H -2.050 -1.923 -1.114
H 1.492 1.117 -0.592
C 0.293 -0.616 -0.083
H -1.167 -2.928 1.863
O 1.293 0.216 2.789
H 1.114 -1.293 -0.327
C -1.564 0.721 -1.151
O 3.161 -0.061 1.174
H -2.062 0.963 -2.093
H -1.255 0.382 1.845
H -0.241 2.416 -1.370
O -0.594 -2.621 1.156
H -2.334 0.394 -0.449

Vibrational wavenumbers, cm⁻¹: 30, 62, 86, 119, 121, 153, 164, 174, 185, 216, 230, 265, 274, 294, 323, 334, 371, 394, 418, 462, 491, 504, 519, 566, 583, 639, 662, 709, 768, 775, 822, 859, 880, 894, 946, 963, 973, 984, 996, 1034, 1043, 1061, 1086, 1096, 1103, 1132, 1171, 1185, 1197, 1210, 1258, 1267, 1288, 1308, 1313, 1333, 1347, 1355, 1368, 1381, 1398, 1409, 1427, 1433, 1446, 1458, 1466, 1489, 1509, 1511, 1675, 2974, 2991, 3007, 3010, 3038, 3066, 3066, 3077, 3087, 3120, 3169, 3187, 3506, 3592, 3810, 3845
Zero-point energy: 673 kJ/mol
Entropy at 298.15 K (vibrations below 60 cm^-1 counted as 60): 521.0 J/(mol K)
Rotational constants (GHz): 0.812, 0.427, 0.379

CS(=O)(=O)[C@@H]1OCC[C@H]1/N=C/C1CCCCCC1, C13H23NO3S:

41
C13H23NO3S
N -0.883 -0.451 -0.576
C -0.544 3.730 2.517
H 1.844 -4.584 -0.001
H 2.021 1.536 0.105
O 1.319 -3.184 -3.172
H 1.522 1.237 1.752
C -0.113 1.660 0.393
C 1.797 -4.652 -1.084
H -2.805 -3.831 -2.707
O -1.128 -3.775 -1.548
H 2.726 3.450 1.306
H -0.199 1.815 3.402
S 1.399 -3.065 -1.742
C -1.892 -3.247 -2.645
H 1.038 -5.358 -1.410
H 1.414 3.466 3.324
H -0.908 4.339 3.346
H 2.770 -4.911 -1.494
C -2.104 -1.793 -2.271
H -2.363 -1.165 -3.119
C -0.757 -1.408 -1.655
H 0.562 0.706 -1.478
C -0.261 -2.764 -1.111
H -0.076 -1.052 -2.438
C 0.971 3.917 2.431
H -2.875 -1.705 -1.506
H -0.198 -2.764 -0.023
C 1.646 3.335 1.193
C -0.951 2.274 2.756
H -1.321 -3.350 -3.569
C -0.134 0.573 -0.641
O 2.263 -2.079 -1.155
H -1.113 0.367 1.775
C 1.331 1.872 0.883
H -0.385 2.573 -0.151
H 1.206 4.983 2.477
H 1.365 3.930 0.318
H -1.029 4.119 1.617
C -1.137 1.421 1.500
H -1.885 2.242 3.319
H -2.131 1.594 1.083

Vibrational wavenumbers, cm⁻¹: 15, 27, 41, 58, 83, 98, 129, 150, 164, 174, 193, 218, 242, 258, 266, 304, 325, 355, 362, 367, 392, 414, 470, 497, 508, 520, 549, 576, 665, 724, 745, 761, 800, 816, 836, 847, 890, 896, 903, 946, 950, 958, 972, 980, 980, 992, 1022, 1027, 1049, 1058, 1078, 1098, 1117, 1131, 1139, 1142, 1167, 1183, 1202, 1211, 1219, 1237, 1239, 1260, 1282, 1295, 1306, 1314, 1319, 1321, 1346, 1349, 1351, 1362, 1370, 1378, 1379, 1394, 1394, 1395, 1404, 1417, 1430, 1458, 1466, 1488, 1490, 1491, 1493, 1496, 1502, 1513, 1528, 1715, 2986, 3004, 3007, 3012, 3015, 3019, 3024, 3028, 3041, 3057, 3062, 3064, 3065, 3066, 3072, 3074, 3074, 3087, 3092, 3132, 3142, 3170, 3181
Zero-point energy: 939 kJ/mol
Entropy at 298.15 K (vibrations below 60 cm^-1 counted as 60): 576.9 J/(mol K)
Rotational constants (GHz): 0.770, 0.172, 0.153

CS(=O)(=O)[C@@H]1OCO[C@@H]2CCCC[C@@H]12, C9H16O4S:

30
C9H16O4S
C 1.102 -0.647 1.092
C 0.883 0.734 -0.980
S -2.168 -0.827 1.253
H 1.889 -0.719 -2.158
O -1.891 0.777 -0.763
H 3.992 -0.719 -0.830
H 2.624 0.880 -2.206
H 1.317 0.242 1.694
C 3.091 -0.265 -0.418
H -0.063 -1.150 -0.654
H 1.125 1.637 -0.397
O -1.749 -0.783 2.626
O 0.022 1.110 -2.050
H 2.184 -2.163 0.027
H 3.073 -1.474 1.373
C 0.179 -0.263 -0.061
H -3.783 0.864 1.545
H -1.774 1.935 -2.402
H 3.410 0.628 0.129
C 2.154 0.148 -1.549
C -3.789 -0.144 1.138
H -0.984 1.200 1.054
C -1.142 0.364 0.361
H -0.907 2.565 -0.954
O -2.149 -2.070 0.540
C -1.145 1.677 -1.557
H -4.410 -0.796 1.749
H -4.107 -0.154 0.102
H 0.612 -1.361 1.751
C 2.405 -1.227 0.547

Vibrational wavenumbers, cm⁻¹: 44, 71, 120, 144, 164, 193, 228, 239, 278, 310, 314, 347, 371, 391, 416, 444, 491, 500, 530, 542, 568, 675, 764, 804, 832, 863, 882, 913, 944, 963, 973, 980, 1006, 1050, 1067, 1076, 1092, 1114, 1124, 1129, 1160, 1177, 1186, 1210, 1238, 1249, 1278, 1293, 1302, 1332, 1337, 1350, 1355, 1370, 1374, 1380, 1388, 1393, 1402, 1420, 1440, 1455, 1463, 1492, 1494, 1498, 1510, 1519, 2944, 2964, 3000, 3018, 3024, 3034, 3043, 3058, 3067, 3086, 3089, 3098, 3107, 3158, 3169, 3195
Zero-point energy: 670 kJ/mol
Entropy at 298.15 K (vibrations below 60 cm^-1 counted as 60): 468.6 J/(mol K)
Rotational constants (GHz): 1.033, 0.489, 0.368

CS(=O)(=O)[C@@H]1OCO[C@H]2CCCC[C@H]21, C9H16O4S:

30
C9H16O4S
H -0.181 1.778 1.492
O -0.749 -0.961 -1.681
H 1.604 -0.600 2.175
C 1.758 1.412 -0.471
H 2.598 1.745 -1.081
O -1.697 -2.619 0.817
C 1.912 1.860 0.980
H -0.138 -0.560 2.362
H 0.057 0.734 -2.497
C 0.761 1.338 1.831
H 1.967 2.948 1.027
H 0.887 1.643 2.870
S -2.113 -1.285 0.501
C -3.391 -1.371 -0.710
H 0.860 1.875 -0.886
C 1.673 -0.107 -0.559
O 1.537 -0.570 -1.907
H 0.248 -0.793 -3.419
H 2.625 -0.523 -0.225
H 0.689 -1.789 0.317
H -3.067 -2.011 -1.524
H -1.052 0.614 -0.371
H 2.856 1.478 1.379
H -4.243 -1.798 -0.187
C 0.568 -0.704 0.321
O -2.536 -0.399 1.550
H -3.622 -0.368 -1.058
C -0.769 -0.445 -0.366
C 0.273 -0.340 -2.434
C 0.684 -0.183 1.755

Vibrational wavenumbers, cm⁻¹: 49, 66, 132, 154, 166, 199, 224, 244, 279, 309, 324, 351, 374, 388, 429, 442, 494, 514, 536, 569, 608, 674, 770, 805, 811, 866, 871, 925, 935, 955, 969, 981, 998, 1021, 1035, 1062, 1080, 1094, 1114, 1129, 1167, 1175, 1180, 1212, 1240, 1253, 1287, 1292, 1304, 1330, 1344, 1349, 1354, 1366, 1375, 1377, 1386, 1396, 1408, 1422, 1439, 1455, 1463, 1493, 1498, 1501, 1512, 1527, 2994, 3019, 3023, 3028, 3037, 3044, 3062, 3066, 3074, 3084, 3088, 3095, 3110, 3155, 3168, 3194
Zero-point energy: 672 kJ/mol
Entropy at 298.15 K (vibrations below 60 cm^-1 counted as 60): 465.9 J/(mol K)
Rotational constants (GHz): 0.989, 0.536, 0.408

CS(=O)(=O)[C@@H]1Oc2ccccc2[C@H]1Oc1cnc2ccnnc2c1, C16H13N3O4S:

37
C16H13N3O4S
C -0.444 5.463 2.522
O -0.083 0.512 -1.229
O 0.481 -2.614 -1.730
H 2.644 -3.974 -0.828
H -2.206 -3.489 -3.510
N 0.387 4.008 -0.698
C -0.418 -0.713 -0.571
H -1.202 -4.542 -2.451
O -1.903 -3.343 -0.018
H 0.327 6.278 0.681
C 0.342 2.805 -1.197
C 2.491 -1.730 1.743
C -0.538 1.778 0.801
S -2.114 -2.717 -1.288
C 0.746 -1.321 0.161
H -0.464 6.391 3.075
C 2.308 -3.147 -0.222
C 1.212 -2.390 -0.587
C -0.014 5.406 1.219
H 3.804 -3.362 1.291
H 3.000 -1.485 2.663
H -0.797 -1.281 -2.650
C -2.115 -3.961 -2.536
N -0.873 4.386 3.225
C -0.115 1.648 -0.490
C -0.031 4.155 0.597
H -0.899 0.965 1.412
C 2.945 -2.794 0.965
C -0.641 -1.751 -1.681
H -2.987 -4.577 -2.330
C 1.384 -0.983 1.347
H -1.318 -0.575 0.030
N -0.899 3.210 2.663
C -0.493 3.075 1.372
O -3.229 -1.839 -1.490
H 0.670 2.669 -2.221
H 1.041 -0.161 1.957

Vibrational wavenumbers, cm⁻¹: 18, 34, 38, 50, 60, 96, 108, 149, 176, 184, 191, 200, 241, 250, 266, 307, 329, 356, 374, 417, 428, 464, 476, 479, 504, 522, 532, 540, 560, 567, 610, 629, 643, 680, 726, 749, 755, 764, 778, 806, 812, 817, 855, 865, 867, 894, 902, 952, 959, 960, 972, 982, 993, 998, 998, 1029, 1041, 1044, 1050, 1089, 1111, 1123, 1169, 1170, 1181, 1189, 1226, 1232, 1250, 1253, 1276, 1300, 1321, 1324, 1336, 1349, 1351, 1384, 1395, 1425, 1438, 1450, 1457, 1464, 1503, 1518, 1520, 1603, 1620, 1645, 1655, 1665, 3064, 3078, 3120, 3169, 3172, 3184, 3193, 3203, 3205, 3216, 3219, 3220, 3221
Zero-point energy: 720 kJ/mol
Entropy at 298.15 K (vibrations below 60 cm^-1 counted as 60): 598.3 J/(mol K)
Rotational constants (GHz): 0.400, 0.130, 0.115

CS(=O)(=O)[C@@H]1S[C@@H](N)C[C@@]1(C(=O)O)C(=O)[C@H](O)Cc1cnn[nH]1, C11H16N4O6S2:

39
C11H16N4O6S2
C -0.076 -1.343 -0.138
N 0.355 3.803 0.265
C -1.533 -1.810 -0.245
C 1.596 1.399 -2.262
H -3.985 -0.678 -1.483
H -2.539 -0.199 -2.095
H 2.254 -0.628 -2.351
O 2.079 -2.466 -0.127
O 1.108 -1.638 2.804
H -0.082 0.166 4.650
O -0.373 -0.666 -2.416
N -3.156 -0.131 -1.297
C 0.365 -0.650 -1.458
C -0.078 -0.242 0.955
C 1.309 2.918 -0.132
C 1.744 0.017 -1.627
H 0.830 0.360 0.918
S -0.127 -0.922 2.624
H 2.598 1.734 -2.528
H -3.257 -0.849 0.628
O 0.304 -3.576 0.627
N -0.204 3.028 -1.630
O -1.375 -1.597 2.838
S -1.499 0.781 0.570
H 2.727 -0.737 -0.167
C -0.090 0.529 3.625
C -2.493 -0.610 -0.107
H -1.724 -2.509 0.562
H 2.181 2.712 0.462
H 1.020 1.301 -3.180
H -0.979 1.120 3.429
N -0.570 3.865 -0.651
H -0.822 2.889 -2.411
H 1.007 -4.210 0.825
C 0.897 -2.495 0.132
O 2.516 0.159 -0.463
H 0.819 1.086 3.411
H -1.706 -2.308 -1.197
C 0.960 2.398 -1.356

Vibrational wavenumbers, cm⁻¹: 23, 46, 54, 71, 75, 82, 92, 108, 125, 137, 162, 167, 187, 198, 214, 221, 246, 254, 264, 294, 307, 314, 350, 361, 366, 374, 412, 456, 470, 496, 521, 533, 553, 580, 585, 594, 638, 661, 668, 681, 702, 722, 724, 753, 758, 800, 825, 829, 840, 864, 895, 926, 941, 971, 979, 989, 999, 1049, 1060, 1070, 1087, 1091, 1128, 1132, 1145, 1162, 1181, 1189, 1206, 1209, 1221, 1237, 1260, 1264, 1275, 1312, 1316, 1349, 1359, 1363, 1367, 1373, 1398, 1404, 1426, 1428, 1454, 1463, 1464, 1479, 1484, 1614, 1658, 1754, 1771, 3009, 3062, 3072, 3090, 3100, 3103, 3126, 3164, 3167, 3182, 3281, 3511, 3605, 3655, 3698, 3755
Zero-point energy: 779 kJ/mol
Entropy at 298.15 K (vibrations below 60 cm^-1 counted as 60): 648.9 J/(mol K)
Rotational constants (GHz): 0.329, 0.221, 0.206